## Enthalpies of homolysis, computed (isolated molecules, 298.15 K, from a machine-learned potential, ±0.5 kcal/mol)

### CCC=Cc1cccc(CC)c1

bond: radicals formed, enthalpy of homolysis (kcal/mol)
C-C: [CH3] (methyl radical) + [CH2]C=Cc1cccc(CC)c1, 70.5
C-C: [CH2]c1cccc(C=CCC)c1 + [CH3] (methyl radical), 77.4
C-H: C[CH]C=Cc1cccc(CC)c1 + [H] (hydrogen atom), 80.7
C-H: C[CH]c1cccc(C=CCC)c1 + [H] (hydrogen atom), 87.5
C-C: [CH2]C (ethyl radical) + [CH]=Cc1cccc(CC)c1, 100.3
C-H: [CH2]CC=Cc1cccc(CC)c1 + [H] (hydrogen atom), 101.6
C-H: [CH2]Cc1cccc(C=CCC)c1 + [H] (hydrogen atom), 101.7
C-C: CCC=Cc1c[c]ccc1 + [CH2]C (ethyl radical), 102.0
C-H: CCC=[C]c1cccc(CC)c1 + [H] (hydrogen atom), 104.0
C-H: CC[C]=Cc1cccc(CC)c1 + [H] (hydrogen atom), 107.9
C-H: CCC=Cc1[c]c(CC)ccc1 + [H] (hydrogen atom), 111.8
C-H: CCC=Cc1[c]ccc(CC)c1 + [H] (hydrogen atom), 112.2
C-H: CCC=Cc1c[c]cc(CC)c1 + [H] (hydrogen atom), 112.3
C-H: CCC=Cc1cc[c]c(CC)c1 + [H] (hydrogen atom), 112.8
C-C: [CH]=CCC + CCc1c[c]ccc1, 116.7

### O=C(O)COC(=O)CBr

C-Br: [CH2]C(=O)OCC(=O)O + [Br] (bromine atom), 62.8
C-O: [CH2]C(=O)O + [O]C(=O)CBr, 83.3
C-C: O=[C]O + [CH2]OC(=O)CBr, 90.0
C-C: O=[C]OCC(=O)O + [CH2]Br, 90.8
C-H: O=C(O)COC(=O)[CH]Br + [H] (hydrogen atom), 93.3
C-H: O=C(O)[CH]OC(=O)CBr + [H] (hydrogen atom), 93.7
C-O: [O]CC(=O)O + O=[C]CBr, 98.6
C-O: O=[C]COC(=O)CBr + [OH] (hydroxyl radical), 109.4
O-H: [O]C(=O)COC(=O)CBr + [H] (hydrogen atom), 111.9